Relaxed molecules: calculated positions (Å); atoms in no particular order

22
C9H10ClNO
C -2.953 -0.681 1.782
C 0.435 1.494 -1.213
H -3.529 -1.417 2.335
C -0.686 -0.178 1.588
H 0.745 -0.576 3.076
C 1.876 0.225 -2.674
H 1.431 -0.582 1.428
H 0.154 -1.828 -0.584
H -2.979 -0.913 0.717
H 1.696 2.363 -2.707
H 2.605 0.193 -3.471
H -3.419 0.294 1.924
C 1.364 1.445 -2.245
O -0.951 0.374 0.360
C 0.509 -0.919 -1.049
H 1.838 -1.906 -2.408
N -1.600 -0.652 2.316
Cl 1.235 1.590 2.279
C 1.449 -0.955 -2.074
C 0.021 0.310 -0.624
H 0.036 2.430 -0.850
C 0.720 -0.112 2.099

Bonds of each atom but hydrogen, with their lengths:
C1: H3 1.086, H9 1.090, H12 1.090, N17 1.455
C2: C13 1.389, C20 1.386, H21 1.080
C4: O14 1.372, N17 1.261, C22 1.497
C6: H11 1.081, C13 1.391, C19 1.391
C13: C2 1.389, C6 1.391, H10 1.080
O14: C4 1.372, C20 1.385
C15: H8 1.081, C19 1.391, C20 1.389
N17: C1 1.455, C4 1.261
Cl18: C22 1.787
C19: C6 1.391, C15 1.391, H16 1.080
C20: C2 1.386, O14 1.385, C15 1.389
C22: C4 1.497, H5 1.082, H7 1.085, Cl18 1.787

Double bond: C4=N17
Aromatic bonds: C2:C13, C2:C20, C6:C13, C6:C19, C15:C19, C15:C20

SMILES: C/N=C(/CCl)Oc1ccccc1

Atoms in the order of the SMILES: C1, N17, C4, C22, Cl18, O14, C20, C2, C13, C6, C19, C15

19
C8H8FNS
H 1.694 1.662 -0.639
H 0.393 3.452 0.362
H 0.104 2.853 -1.869
H 2.091 -0.240 1.050
C 0.648 1.435 -0.471
C -0.134 -2.662 0.343
F -0.373 -3.957 0.607
N -0.344 2.182 -1.257
C 1.224 -0.725 0.621
S -1.460 2.312 1.320
C 0.982 -2.063 0.902
C -0.750 -0.634 -0.750
H -1.409 -0.068 -1.392
H 1.637 -2.639 1.538
C -1.007 -1.974 -0.479
C 0.364 0.001 -0.204
H -1.863 -2.483 -0.897
H -1.653 1.011 1.073
C -0.144 2.537 0.144

Bonds of each atom but hydrogen, with their lengths:
C5: H1 1.083, N8 1.470, C16 1.486, C19 1.490
C6: F7 1.343, C11 1.384, C15 1.382
F7: C6 1.343
N8: H3 1.013, C5 1.470, C19 1.459
C9: H4 1.082, C11 1.388, C16 1.395
S10: H18 1.338, C19 1.779
C11: C6 1.384, C9 1.388, H14 1.079
C12: H13 1.080, C15 1.391, C16 1.394
C15: C6 1.382, C12 1.391, H17 1.080
C16: C5 1.486, C9 1.395, C12 1.394
C19: H2 1.083, C5 1.490, N8 1.459, S10 1.779

Aromatic bonds: C6:C11, C6:C15, C9:C11, C9:C16, C12:C15, C12:C16

SMILES: Fc1ccc([C@H]2N[C@H]2S)cc1

Atoms in the order of the SMILES: F7, C6, C15, C12, C16, C5, N8, C19, S10, C9, C11

14
C4H7NO2
O -1.732 -2.087 -0.706
H -1.157 -1.273 -3.017
H 1.619 0.456 2.767
H 0.267 1.571 2.827
C 0.668 0.706 2.298
H -0.906 0.382 -2.393
H 0.444 -0.727 -2.444
O -0.440 -0.547 0.159
N 0.417 0.525 -0.179
C -0.631 -0.664 -2.291
H -0.016 -0.127 2.398
H 1.563 1.891 0.639
C 0.899 1.066 0.871
C -0.994 -1.172 -0.929

Bonds of each atom but hydrogen, with their lengths:
O1: C14 1.196
C5: H3 1.089, H4 1.090, H11 1.082, C13 1.490
O8: N9 1.413, C14 1.372
N9: O8 1.413, C13 1.276
C10: H2 1.084, H6 1.086, H7 1.088, C14 1.498
C13: C5 1.490, N9 1.276, H12 1.084
C14: O1 1.196, O8 1.372, C10 1.498

Double bonds: O1=C14, N9=C13

SMILES: C/C=N\OC(C)=O

Atoms in the order of the SMILES: C5, C13, N9, O8, C14, C10, O1

14
C4H6ClNO2
N -0.028 0.318 0.033
C 0.969 2.263 0.984
H -0.930 2.138 -0.204
O -1.149 -0.105 -0.730
O -2.075 -1.898 -1.598
C -1.168 -1.452 -0.967
Cl -0.161 -3.954 -0.769
H 0.539 2.771 1.846
H 1.451 3.020 0.367
C -0.010 -2.239 -0.389
C -0.098 1.576 0.210
H 0.927 -1.869 -0.792
H 1.713 1.549 1.323
H 0.019 -2.118 0.689

Bonds of each atom but hydrogen, with their lengths:
N1: O4 1.420, C11 1.272
C2: H8 1.089, H9 1.089, C11 1.486, H13 1.085
O4: N1 1.420, C6 1.368
O5: C6 1.192
C6: O4 1.368, O5 1.192, C10 1.515
Cl7: C10 1.763
C10: C6 1.515, Cl7 1.763, H12 1.085, H14 1.085
C11: N1 1.272, C2 1.486, H3 1.086

Double bonds: N1=C11, O5=C6

SMILES: C/C=N/OC(=O)CCl

Atoms in the order of the SMILES: C2, C11, N1, O4, C6, O5, C10, Cl7

15
C5H7NO2
C -1.157 -0.032 -0.843
N -0.303 3.382 0.339
C -0.149 -0.075 0.306
O 1.729 -1.562 0.000
H 1.430 0.976 -0.727
C 0.237 2.362 0.282
H -0.688 0.000 1.251
H -1.686 0.919 -0.839
H 0.285 -3.217 0.599
H 1.613 0.975 1.014
C 0.575 -1.398 0.300
H -0.646 -0.137 -1.800
C 0.882 1.052 0.211
H -1.882 -0.835 -0.745
O -0.239 -2.408 0.655

Bonds of each atom but hydrogen, with their lengths:
C1: C3 1.529, H8 1.088, H12 1.090, H14 1.086
N2: C6 1.156
C3: C1 1.529, H7 1.090, C11 1.508, C13 1.530
O4: C11 1.204
C6: N2 1.156, C13 1.462
C11: C3 1.508, O4 1.204, O15 1.345
C13: C3 1.530, H5 1.089, C6 1.462, H10 1.089
O15: H9 0.966, C11 1.345

Double bond: O4=C11
Triple bond: N2#C6

SMILES: C[C@H](CC#N)C(=O)O

Atoms in the order of the SMILES: C1, C3, C13, C6, N2, C11, O4, O15

20
C7H11NO
C -1.842 -1.711 0.336
C 1.738 2.904 -0.825
H -0.170 1.382 -2.207
C -0.980 -1.108 -0.441
H -0.584 1.473 -0.512
H -1.697 -3.251 1.796
H 0.499 -2.312 1.601
C 0.087 0.983 -1.220
C -1.523 -2.174 1.742
C 1.512 1.418 -0.929
C -0.092 -0.505 -1.188
H 0.566 -1.094 -1.816
H 1.322 3.414 -1.693
O 2.411 0.619 -0.791
H -2.844 -1.906 -0.034
H -2.238 -1.719 2.430
H -0.005 -0.908 2.213
H 2.801 3.111 -0.743
N -0.183 -1.905 2.228
H 1.222 3.288 0.055

Bonds of each atom but hydrogen, with their lengths:
C1: C4 1.308, C9 1.514, H15 1.086
C2: C10 1.507, H13 1.089, H18 1.086, H20 1.090
C4: C1 1.308, C11 1.308
C8: H3 1.095, H5 1.092, C10 1.518, C11 1.499
C9: C1 1.514, H6 1.092, H16 1.092, N19 1.451
C10: C2 1.507, C8 1.518, O14 1.211
C11: C4 1.308, C8 1.499, H12 1.084
O14: C10 1.211
N19: H7 1.012, C9 1.451, H17 1.013

Double bonds: C1=C4, C4=C11, C10=O14

SMILES: CC(=O)CC=C=CCN

Atoms in the order of the SMILES: C2, C10, O14, C8, C11, C4, C1, C9, N19